Computed heats of reaction (gas phase, 298.15 K, ±2 to 4 kJ/mol):

{"reaction": "C=C=CCB(O)O + C -> C=C=C + CCB(O)O", "delta_h_kj_per_mol": 25.0, "gibbs_energy_of_reaction_kj_per_mol": 20.1}
{"reaction": "COC(=O)PCOc1ccccc1 + ClCl -> COC(=O)PCOc1ccc(Cl)cc1 + Cl", "delta_h_kj_per_mol": -119.4, "gibbs_energy_of_reaction_kj_per_mol": -117.1}
{"reaction": "NCC(N)C(=O)OCCc1ccccc1 + C -> CCN + NCC(=O)OCCc1ccccc1", "delta_h_kj_per_mol": 28.6, "gibbs_energy_of_reaction_kj_per_mol": 13.9}
{"reaction": "CC(=O)NCOC=COC(C)=O + BrBr -> CC(=O)NCOC(Br)C(Br)OC(C)=O", "delta_h_kj_per_mol": -114.9, "gibbs_energy_of_reaction_kj_per_mol": -61.5}
{"reaction": "Cc1ccc(C(F)C[N+](=O)[O-])cc1 + C -> C[N+](=O)[O-] + Cc1ccc(C(C)F)cc1", "delta_h_kj_per_mol": 9.4, "gibbs_energy_of_reaction_kj_per_mol": -1.7}
{"reaction": "CC(=O)OCNC(=O)CC=O + ClCl -> CC(=O)OCNC(=O)C(Cl)C=O + Cl", "delta_h_kj_per_mol": -105.2, "gibbs_energy_of_reaction_kj_per_mol": -101.6}
{"reaction": "ClCCCCCC1CC1 -> C=CCCCC1CC1 + Cl", "delta_h_kj_per_mol": 62.2, "gibbs_energy_of_reaction_kj_per_mol": 17.6}
{"reaction": "CC(=O)OC1CCCC(CO)C1 -> C=C1CCCC(OC(C)=O)C1 + O", "delta_h_kj_per_mol": 28.5, "gibbs_energy_of_reaction_kj_per_mol": -17.8}
{"reaction": "Nc1ccc2nc(F)[nH]c2c1 + ClCl -> Nc1ccc2nc(F)[nH]c2c1Cl + Cl", "delta_h_kj_per_mol": -127.4, "gibbs_energy_of_reaction_kj_per_mol": -124.7}
{"reaction": "COc1ccc(C(Br)Cc2ccccc2)cc1 + O[N+](=O)[O-] -> COc1ccc(C(Br)Cc2cccc([N+](=O)[O-])c2)cc1 + O", "delta_h_kj_per_mol": -129.0, "gibbs_energy_of_reaction_kj_per_mol": -121.0}
{"reaction": "COC(CCc1ccccc1)OC + C -> CCCc1ccccc1 + COCOC", "delta_h_kj_per_mol": 30.4, "gibbs_energy_of_reaction_kj_per_mol": 18.8}
{"reaction": "N#CC(N)(Br)CCCO + ClCl -> N#CC(N)(Br)C(Cl)CCO + Cl", "delta_h_kj_per_mol": -121.9, "gibbs_energy_of_reaction_kj_per_mol": -117.6}